Enthalpies of homolysis (computed, gas phase, 298.15 K, ±2 kJ/mol)

CC(=O)OCC(=O)c1cccc(OC(C)=O)c1:

bond,radicals formed,enthalpy of homolysis (kJ/mol)
C-H,CC(=O)OCC(=O)c1cc[c]c(OC(C)=O)c1 + hydrogen atom ([H]),479
C-H,CC(=O)OCC(=O)c1c[c]cc(OC(C)=O)c1 + hydrogen atom ([H]),473
C-H,CC(=O)OCC(=O)c1[c]ccc(OC(C)=O)c1 + hydrogen atom ([H]),472
C-H,CC(=O)OCC(=O)c1[c]c(OC(C)=O)ccc1 + hydrogen atom ([H]),470
C-O,acetyl radical (C[C]=O) + CC(=O)Oc1cccc(C(=O)C[O])c1,422
C-O,CC(=O)OCC(=O)c1c[c]ccc1 + CC([O])=O,421
C-H,[CH2]C(=O)OCC(=O)c1cccc(OC(C)=O)c1 + hydrogen atom ([H]),416
C-C,CC(=O)OC[C]=O + CC(=O)Oc1c[c]ccc1,415
C-H,[CH2]C(=O)Oc1cccc(C(=O)COC(C)=O)c1 + hydrogen atom ([H]),415
C-C,methyl radical ([CH3]) + CC(=O)Oc1cccc(C(=O)CO[C]=O)c1,404
C-C,CC(=O)OCC(=O)c1cccc(O[C]=O)c1 + methyl radical ([CH3]),396
C-H,CC(=O)O[CH]C(=O)c1cccc(OC(C)=O)c1 + hydrogen atom ([H]),381
C-C,[CH2]OC(C)=O + CC(=O)Oc1cccc([C]=O)c1,346
C-O,CC([O])=O + [CH2]C(=O)c1cccc(OC(C)=O)c1,342
C-O,CC(=O)OCC(=O)c1cccc([O])c1 + acetyl radical (C[C]=O),325

CC(C)C1CC(O)OC1=O:

bond,radicals formed,enthalpy of homolysis (kJ/mol)
O-H,CC(C)C1CC([O])OC1=O + hydrogen atom ([H]),449
C-H,[CH2]C(C)C1CC(O)OC1=O + hydrogen atom ([H]),424
C-H,CC(C)C1[CH]C(O)OC1=O + hydrogen atom ([H]),422
C-O,CC(C)C1C[CH]OC1=O + hydroxyl radical ([OH]),422
C-H,CC(C)C1C[C](O)OC1=O + hydrogen atom ([H]),408
C-H,C[C](C)C1CC(O)OC1=O + hydrogen atom ([H]),406
C-H,CC(C)[C]1CC(O)OC1=O + hydrogen atom ([H]),384
C-C,methyl radical ([CH3]) + C[CH]C1CC(O)OC1=O,371
C-C,isopropyl radical (C[CH]C) + O=C1[CH]CC(O)O1,349